## Reaction enthalpies from bond strengths, calculated (gas phase, 298.15 K, bond dissociation enthalpies in kcal/mol, machine-learned potential, ±0.6 kcal/mol)

COC(=O)c1cc(CO)ccn1 + methane, C -> dimethyl ether, COC + O=Cc1cc(CO)ccn1
Broken: O-C in COC(=O)c1cc(CO)ccn1 100.5, C-H in methane, C 104.7
Formed: O-C in dimethyl ether, COC 83.5, C-H in O=Cc1cc(CO)ccn1 93.4
ΔH = 205.2 - 176.9 = 28.3 kcal/mol